**Heats of reaction, calculated (isolated molecules, 298.15 K, ±0.6 kcal/mol)**

reaction	type	heat of reaction (kcal/mol)	Gibbs energy of reaction (kcal/mol)
COCN1CCN=N1 + ClCl (chlorine) -> COC(Cl)N1CCN=N1 + Cl (hydrogen chloride)	chlorination of a saturated carbon	-31.2	-30.6
NC(=O)COS(=O)(=O)O + ClCl (chlorine) -> NC(=O)C(Cl)OS(=O)(=O)O + Cl (hydrogen chloride)	chlorination of a saturated carbon	-26.1	-25.2
C=Cc1cc(F)ccn1 + Cl (hydrogen chloride) -> Fc1ccnc(CCCl)c1	addition of hydrogen chloride to the C=C bond	-13.3	-2.8
CC=NCS + ClCl (chlorine) -> SCN=CCCl + Cl (hydrogen chloride)	chlorination of a saturated carbon	-25.9	-25.4
COc1cccc(O)n1 + ClCl (chlorine) -> Oc1cccc(OCCl)n1 + Cl (hydrogen chloride)	chlorination of a saturated carbon	-29.5	-28.9
OCCCOCCCO + C (methane) -> CCCO (1-propanol) + COCCCO	exchange of groups with methane	6.4	4.0
NNc1nccnn1 + ClCl (chlorine) -> NNc1ncc(Cl)nn1 + Cl (hydrogen chloride)	chlorination of the aromatic ring	-27.9	-27.6
CC(C)(C)CNCC#N + ClCl (chlorine) -> CC(C)(CCl)CNCC#N + Cl (hydrogen chloride)	chlorination of a saturated carbon	-29.2	-28.4
COCN(CF)C(=O)O + CO (methanol) -> COCN(CF)C(=O)OC + O (water)	esterification with methanol	-4.5	-3.5
OB(O)c1ccon1 + ClCl (chlorine) -> OB(O)c1nocc1Cl + Cl (hydrogen chloride)	chlorination of the aromatic ring	-23.4	-22.9
Nc1coc(Cl)n1 + ClCl (chlorine) -> Nc1nc(Cl)oc1Cl + Cl (hydrogen chloride)	chlorination of the aromatic ring	-25.4	-25.1
CN(C=CF)CCCl + BrBr (bromine) -> CN(CCCl)C(Br)C(F)Br	addition of bromine to the C=C bond	-29.2	-17.5